Calculated vibrations (isolated molecules, harmonic)

CS[C@@H]1C[C@@H](C(=O)N[C@@]23CCCC[C@@H]2NCO3)[C@@H]1OCC1CC1, C17H28N2O3S

Vibrational wavenumbers, cm⁻¹: 14, 15, 32, 41, 63, 69, 76, 87, 98, 122, 128, 141, 147, 176, 182, 219, 235, 249, 263, 271, 289, 322, 351, 365, 371, 387, 396, 433, 481, 502, 527, 553, 596, 609, 630, 646, 689, 713, 728, 744, 746, 780, 805, 814, 821, 850, 853, 865, 890, 908, 915, 924, 940, 953, 960, 976, 981, 987, 990, 1002, 1017, 1032, 1035, 1051, 1054, 1059, 1072, 1074, 1083, 1086, 1108, 1113, 1126, 1137, 1151, 1160, 1184, 1196, 1204, 1210, 1213, 1218, 1221, 1230, 1235, 1253, 1259, 1260, 1276, 1305, 1310, 1313, 1317, 1357, 1359, 1367, 1375, 1380, 1382, 1386, 1393, 1402, 1406, 1413, 1438, 1473, 1477, 1478, 1483, 1488, 1492, 1492, 1497, 1504, 1508, 1519, 1533, 1556, 1761, 3007, 3017, 3030, 3033, 3038, 3039, 3040, 3062, 3066, 3078, 3082, 3082, 3088, 3090, 3092, 3100, 3103, 3125, 3133, 3138, 3145, 3145, 3146, 3163, 3228, 3241, 3487, 3561
Zero-point energy: 1166 kJ/mol
Entropy at 298.15 K (vibrations below 60 cm^-1 counted as 60): 671.2 J/(mol K)
Rotational constants (GHz): 0.369, 0.138, 0.122

CS[C@@H]1C[C@@H](C(=O)N[C@]23CCCC[C@@H]2NCO3)[C@H]1OCC1CC1, C17H28N2O3S

Vibrational wavenumbers, cm⁻¹: 19, 28, 41, 49, 60, 61, 70, 79, 95, 105, 120, 136, 152, 170, 185, 211, 220, 246, 262, 286, 307, 341, 354, 365, 384, 396, 425, 435, 453, 494, 502, 553, 583, 609, 619, 636, 660, 722, 738, 751, 785, 787, 819, 828, 839, 848, 854, 871, 903, 918, 922, 935, 941, 955, 959, 962, 974, 977, 982, 991, 1011, 1024, 1034, 1051, 1054, 1069, 1071, 1081, 1083, 1092, 1110, 1122, 1139, 1150, 1156, 1159, 1183, 1197, 1204, 1205, 1206, 1226, 1228, 1229, 1234, 1255, 1266, 1274, 1283, 1286, 1294, 1298, 1307, 1347, 1354, 1360, 1366, 1370, 1374, 1379, 1388, 1399, 1409, 1414, 1461, 1475, 1476, 1478, 1486, 1490, 1491, 1492, 1500, 1510, 1517, 1524, 1533, 1579, 1756, 2993, 3004, 3019, 3024, 3040, 3045, 3045, 3052, 3052, 3056, 3057, 3079, 3081, 3087, 3090, 3094, 3102, 3132, 3140, 3142, 3149, 3150, 3160, 3166, 3231, 3245, 3499, 3561
Zero-point energy: 1166 kJ/mol
Entropy at 298.15 K (vibrations below 60 cm^-1 counted as 60): 674.8 J/(mol K)
Rotational constants (GHz): 0.322, 0.182, 0.135

CS[C@@H]1C[C@H](C(=O)N[C@@]23CCCC[C@@H]2NCO3)[C@H]1OCC1CC1, C17H28N2O3S

Vibrational wavenumbers, cm⁻¹: 15, 20, 22, 34, 36, 46, 53, 81, 88, 97, 122, 137, 159, 171, 196, 214, 225, 231, 256, 280, 308, 319, 335, 377, 379, 389, 407, 413, 439, 468, 487, 516, 592, 611, 635, 655, 695, 719, 734, 748, 752, 783, 807, 820, 822, 849, 864, 866, 884, 908, 931, 940, 945, 958, 963, 970, 974, 986, 992, 1003, 1019, 1031, 1038, 1050, 1057, 1061, 1075, 1078, 1089, 1104, 1107, 1112, 1126, 1135, 1142, 1174, 1183, 1184, 1202, 1207, 1209, 1222, 1225, 1233, 1236, 1247, 1253, 1262, 1285, 1296, 1308, 1313, 1316, 1355, 1358, 1362, 1370, 1377, 1385, 1390, 1394, 1404, 1410, 1412, 1461, 1473, 1474, 1480, 1483, 1489, 1494, 1496, 1503, 1509, 1516, 1523, 1540, 1571, 1772, 2986, 2993, 2998, 3017, 3031, 3032, 3039, 3042, 3049, 3050, 3074, 3078, 3081, 3087, 3090, 3093, 3112, 3139, 3139, 3147, 3149, 3149, 3158, 3177, 3229, 3243, 3510, 3538
Zero-point energy: 1165 kJ/mol
Entropy at 298.15 K (vibrations below 60 cm^-1 counted as 60): 679.6 J/(mol K)
Rotational constants (GHz): 0.324, 0.159, 0.124

CS[C@@H]1C[C@@H](C(=O)N[C@@H]2O[C@H]3[C@H]2CC[C@@H]3NO)CCN1, C13H23N3O3S

Vibrational wavenumbers, cm⁻¹: 8, 23, 34, 41, 64, 71, 88, 104, 124, 138, 158, 179, 193, 222, 224, 256, 283, 287, 305, 320, 360, 369, 400, 424, 458, 472, 507, 525, 565, 578, 602, 634, 682, 698, 742, 749, 766, 775, 791, 826, 865, 892, 901, 912, 922, 936, 949, 961, 964, 980, 985, 995, 1041, 1044, 1056, 1065, 1077, 1107, 1129, 1131, 1140, 1153, 1164, 1180, 1195, 1206, 1212, 1230, 1241, 1248, 1254, 1271, 1275, 1299, 1300, 1308, 1327, 1330, 1338, 1348, 1351, 1365, 1371, 1380, 1386, 1402, 1418, 1434, 1452, 1469, 1474, 1487, 1490, 1493, 1496, 1496, 1497, 1514, 1549, 1756, 2992, 3014, 3027, 3033, 3037, 3042, 3045, 3046, 3059, 3064, 3076, 3078, 3095, 3100, 3112, 3113, 3134, 3136, 3155, 3480, 3511, 3634, 3836
Zero-point energy: 969 kJ/mol
Entropy at 298.15 K (vibrations below 60 cm^-1 counted as 60): 624.7 J/(mol K)
Rotational constants (GHz): 0.728, 0.103, 0.097

CS[C@@H]1C[C@@H](C(=O)N[C@H]2O[C@H]3[C@H]2CC[C@@H]3NO)CCN1, C13H23N3O3S

Vibrational wavenumbers, cm⁻¹: 10, 20, 44, 46, 66, 72, 100, 118, 128, 136, 139, 179, 197, 219, 225, 238, 262, 282, 299, 338, 369, 377, 410, 418, 430, 459, 507, 512, 531, 576, 600, 640, 686, 742, 745, 758, 770, 797, 804, 833, 843, 889, 892, 918, 926, 930, 946, 960, 972, 979, 985, 993, 1002, 1041, 1052, 1058, 1104, 1112, 1118, 1134, 1140, 1149, 1163, 1186, 1187, 1198, 1209, 1211, 1235, 1238, 1250, 1270, 1275, 1296, 1299, 1312, 1321, 1336, 1343, 1346, 1348, 1371, 1377, 1383, 1392, 1400, 1410, 1425, 1442, 1470, 1474, 1482, 1488, 1490, 1494, 1497, 1498, 1513, 1523, 1733, 3022, 3026, 3033, 3036, 3039, 3046, 3047, 3050, 3056, 3072, 3079, 3081, 3088, 3102, 3105, 3125, 3137, 3142, 3155, 3472, 3511, 3643, 3839
Zero-point energy: 969 kJ/mol
Entropy at 298.15 K (vibrations below 60 cm^-1 counted as 60): 623.6 J/(mol K)
Rotational constants (GHz): 0.549, 0.135, 0.121

CS[C@@H]1C[C@@H](C(=O)n2ncnc2Br)[C@@]1(Cl)C(F)F, C9H9BrClF2N3OS

Vibrational wavenumbers, cm⁻¹: 19, 27, 52, 69, 107, 116, 124, 125, 143, 154, 157, 174, 211, 219, 244, 254, 279, 352, 355, 374, 404, 459, 515, 528, 567, 636, 654, 677, 696, 733, 748, 779, 842, 918, 932, 963, 970, 980, 986, 999, 1045, 1054, 1071, 1107, 1120, 1141, 1149, 1187, 1198, 1234, 1246, 1258, 1268, 1295, 1308, 1340, 1359, 1377, 1388, 1406, 1432, 1473, 1492, 1494, 1544, 1807, 3050, 3090, 3100, 3105, 3142, 3156, 3169, 3170, 3275
Zero-point energy: 482 kJ/mol
Entropy at 298.15 K (vibrations below 60 cm^-1 counted as 60): 579.3 J/(mol K)
Rotational constants (GHz): 0.565, 0.148, 0.130